## Calculated tautomeric equilibria (gas phase, 298.15 K, machine-learned potential, ±0.4 kcal/mol)

tautomer A: tautomer B; ΔH (A to B) (kcal/mol); ΔG (A to B) (kcal/mol)
C#Cc1ccc2c(S)c[nH]c2c1: C#Cc1ccc2c(c1)=NCC=2S; 25.4; 24.9
C#Cc1ccc2c(S)c[nH]c2c1: C#Cc1ccc2c(c1)NCC2=S; 9.3; 9.7
NC1CCC(F)C1=O: NC1CCC(F)=C1O; 7.5; 7.8
NC1CCC(F)C1=O: NC1=CCC(F)C1O; 2.2; 2.7
NC1CCC(F)C1=O: NC1=C(O)C(F)CC1; 0.2; 0.1
NC1CCC(F)C1=O: N=C1CCC(F)C1O; 1.6; 1.9
CN(C)c1ccccc1C(N)=O: CN(C)c1ccccc1C(=N)O; 12.7; 12.8